Vibrations of CC(=O)NCNc1cccc(S)c1, C9H12N2OS (calculated, gas phase, harmonic)

Harmonic vibrations (cm^-1): 18, 31, 36, 68, 95, 122, 143, 185, 230, 251, 344, 379, 412, 432, 440, 445, 509, 551, 597, 618, 666, 692, 702, 722, 782, 853, 854, 873, 897, 945, 980, 1006, 1010, 1060, 1076, 1081, 1104, 1126, 1164, 1188, 1270, 1283, 1313, 1334, 1353, 1404, 1415, 1457, 1480, 1492, 1497, 1513, 1542, 1545, 1631, 1649, 1743, 2720, 3060, 3097, 3143, 3151, 3153, 3178, 3182, 3190, 3204, 3580, 3649
Zero-point energy: 125.7 kcal/mol
Entropy at 298.15 K (vibrations below 60 cm^-1 counted as 60): 491.7 J/(mol K)
Rotational constants (GHz): 1.131, 0.383, 0.343